Computed enthalpies of isomers (gas phase, 298.15 K, machine-learned potential, ±0.3 kcal/mol)

C13H14N2

{"isomer": "C=C[C@H](C#N)C[C@H](C=C)c1ccncc1", "enthalpy_above_the_lowest_of_these_kcal_per_mol": 0.0}
{"isomer": "C=C[C@H](C#N)C[C@@H](C=C)c1ccncc1", "enthalpy_above_the_lowest_of_these_kcal_per_mol": 0.5}

C10H16F3NO2

{"isomer": "C[C@H]1CCC[C@@](C=O)(OC(F)(F)F)NCC1", "enthalpy_above_the_lowest_of_these_kcal_per_mol": 0.0}
{"isomer": "C[C@H]1CCC[C@](C=O)(OC(F)(F)F)NCC1", "enthalpy_above_the_lowest_of_these_kcal_per_mol": 0.2}

C10H14N2

{"isomer": "CN(C)[N@]1C[C@H]1c1ccccc1", "enthalpy_above_the_lowest_of_these_kcal_per_mol": 0.0}
{"isomer": "CN(C)[N@]1C[C@@H]1c1ccccc1", "enthalpy_above_the_lowest_of_these_kcal_per_mol": 3.0}

C13H19N5S

{"isomer": "C(=N\\[C@H]1CC[C@H]2CCC[C@H]3SCC[C@@]231)/n1ncnn1", "enthalpy_above_the_lowest_of_these_kcal_per_mol": 0.0}
{"isomer": "C(=N/[C@H]1CC[C@H]2CCC[C@H]3SCC[C@@]231)/n1ncnn1", "enthalpy_above_the_lowest_of_these_kcal_per_mol": 2.4}
{"isomer": "C(=N/[C@H]1CC[C@@H]2CCC[C@@H]3SCC[C@]213)/n1ncnn1", "enthalpy_above_the_lowest_of_these_kcal_per_mol": 3.3}
{"isomer": "C(=N/[C@H]1CC[C@H]2CCC[C@@H]3SCC[C@]213)/n1ncnn1", "enthalpy_above_the_lowest_of_these_kcal_per_mol": 23.5}

C8H12N4O3

{"isomer": "CN/C(=N\\O)c1nnc(O)cc1CCO", "enthalpy_above_the_lowest_of_these_kcal_per_mol": 0.0}
{"isomer": "CN/C(=N/O)c1nnc(O)cc1CCO", "enthalpy_above_the_lowest_of_these_kcal_per_mol": 1.4}

C3HFN2O3

{"isomer": "O=C(O)c1nonc1F", "enthalpy_above_the_lowest_of_these_kcal_per_mol": 0.0}
{"isomer": "O=[N+]([O-])c1coc(F)n1", "enthalpy_above_the_lowest_of_these_kcal_per_mol": 29.6}
{"isomer": "O=[N+]([O-])c1nc(F)co1", "enthalpy_above_the_lowest_of_these_kcal_per_mol": 36.9}
{"isomer": "O=[N+]([O-])c1cc(F)on1", "enthalpy_above_the_lowest_of_these_kcal_per_mol": 57.1}
{"isomer": "O=[N+]([O-])c1cc(F)no1", "enthalpy_above_the_lowest_of_these_kcal_per_mol": 58.1}